Bonds broken and formed, computed (gas phase, 298.15 K, bond dissociation enthalpies in kJ/mol, machine-learned potential, ±2 kJ/mol):

CC(=O)OCC(=O)CC(O)CO + water, O → OCC(O)O + CC(=O)COC(C)=O; broken C-C in CC(=O)OCC(=O)CC(O)CO 349, O-H in water, O 496; formed C-O in OCC(O)O 419, C-H in CC(=O)COC(C)=O 405; ΔH 845 - 824 = 21 kJ/mol